Calculated positions (Å), relaxed molecules. Atoms in the order of the SMILES, hydrogens last

**COC/C=C/C=C\Cl**

17
COC/C=C/C=C\Cl
C 1.937 -1.042 1.492
O 0.704 -1.593 1.903
C -0.385 -0.731 1.633
C -0.675 -0.617 0.170
C -0.672 0.542 -0.503
C -0.961 0.629 -1.919
C -0.971 1.745 -2.656
Cl -0.634 3.312 -2.017
H 1.967 -0.876 0.412
H 2.709 -1.754 1.767
H 2.127 -0.090 1.997
H -0.198 0.264 2.055
H -1.236 -1.169 2.153
H -0.886 -1.545 -0.352
H -0.446 1.464 0.019
H -1.191 -0.292 -2.442
H -1.191 1.752 -3.711

Double bonds: C4=C5, C6=C7

Angles: C1–O2–C3 112°, O2–C3–C4 112°, C3–C4–C5 124°, C4–C5–C6 123°, C5–C6–C7 126°, C6–C7–Cl8 124°

C4=C5 E: C3 and C6 on opposite sides
C6=C7 Z: C5 and Cl8 on the same side

**C[C@H](N=[N+]=[N-])Oc1ccccc1**

21
C[C@H](N=[N+]=[N-])Oc1ccccc1
C -1.268 0.457 -2.828
C -0.469 -0.198 -1.727
N -0.834 -1.616 -1.541
N -2.002 -1.768 -1.164
N -3.046 -2.020 -0.805
O -0.685 0.561 -0.562
C 0.164 0.377 0.502
C -0.010 1.269 1.558
C 0.801 1.177 2.678
C 1.791 0.199 2.752
C 1.951 -0.687 1.699
C 1.139 -0.613 0.567
H -2.323 0.483 -2.556
H -0.923 1.478 -2.975
H -1.151 -0.102 -3.752
H 0.593 -0.225 -1.967
H -0.780 2.022 1.479
H 0.662 1.872 3.493
H 2.424 0.129 3.624
H 2.708 -1.457 1.748
H 1.257 -1.336 -0.225

Double bonds: N3=N4, N4=N5
Aromatic bonds: C7:C8, C7:C12, C8:C9, C9:C10, C10:C11, C11:C12

Angles: C1–C2–N3 112°, C1–C2–O6 107°, N3–C2–O6 112°, C2–N3–N4 113°, N3–N4–N5 174°, C2–O6–C7 118°, O6–C7–C8 115°, O6–C7–C12 124°, C8–C7–C12 121°, C7–C8–C9 120°, C8–C9–C10 120°, C9–C10–C11 119°, C10–C11–C12 121°, C7–C12–C11 119°

C2 [C@H]: H16, N3, O6 anticlockwise seen from C1

**C/N=C/C=C\[N+](=O)[O-]**

14
C/N=C/C=C\[N+](=O)[O-]
C -0.113 -0.735 2.655
N 0.388 -1.014 1.324
C 0.048 -0.200 0.402
C 0.547 -0.475 -0.943
C 0.357 0.183 -2.090
N -0.435 1.390 -2.249
O -0.462 1.853 -3.383
O -1.014 1.869 -1.284
H -0.688 -1.594 2.996
H -0.735 0.162 2.702
H 0.734 -0.626 3.329
H -0.583 0.667 0.577
H 1.171 -1.357 -1.004
H 0.785 -0.122 -3.030

Double bonds: N2=C3, C4=C5, N6=O7

Angles: C1–N2–C3 117°, N2–C3–C4 117°, C3–C4–C5 130°, C4–C5–N6 126°, C5–N6–O7 115°, C5–N6–O8 120°, O7–N6–O8 125°

N2=C3 E: C1 and C4 on opposite sides
C4=C5 Z: C3 and N6 on the same side

**C=C(C)C[C@H](N=O)N(C)C**

24
C=C(C)C[C@H](N=O)N(C)C
C -1.550 -0.544 2.202
C -1.210 0.359 1.280
C -0.684 1.715 1.645
C -1.369 0.069 -0.185
C -0.095 0.329 -0.989
N -0.400 -0.137 -2.389
O -0.844 0.742 -3.089
N 1.073 -0.317 -0.467
C 0.963 -1.759 -0.291
C 2.268 0.034 -1.216
H -1.925 -1.518 1.922
H -1.464 -0.327 3.257
H 0.347 1.827 1.305
H -0.709 1.866 2.722
H -1.275 2.500 1.170
H -2.139 0.720 -0.608
H -1.701 -0.959 -0.335
H 0.095 1.402 -1.056
H 0.824 -2.298 -1.234
H 0.141 -1.992 0.381
H 1.881 -2.113 0.175
H 2.290 -0.398 -2.224
H 3.144 -0.321 -0.674
H 2.337 1.118 -1.305

Double bonds: C1=C2, N6=O7

Angles: C1–C2–C3 122°, C1–C2–C4 121°, C3–C2–C4 117°, C2–C4–C5 113°, C4–C5–N6 106°, C4–C5–N8 114°, N6–C5–N8 111°, C5–N6–O7 113°, C5–N8–C9 115°, C5–N8–C10 112°, C9–N8–C10 111°

C5 [C@H]: H18, N6, N8 anticlockwise seen from C4